# Computed conformers (gas phase, atoms numbered as in the SMILES, hydrogens last, ±0.4 kJ/mol)

## NC/C=C/C=C/C=C/O

conformer: shape | energy above the lowest (kJ/mol)
1: H10-N1-C2-C3 -177°; N1-C2-C3-C4 -124°; C3-C4-C5-C6 180°; C5-C6-C7-C8 180°; C7-C8-O9-H20 0° | 0.0
2: H10-N1-C2-C3 -59°; N1-C2-C3-C4 0°; C3-C4-C5-C6 180°; C5-C6-C7-C8 -180°; C7-C8-O9-H20 -1° | 0.6
3: H10-N1-C2-C3 -67°; N1-C2-C3-C4 -7°; C3-C4-C5-C6 -180°; C5-C6-C7-C8 -180°; C7-C8-O9-H20 0° | 1.7
4: H10-N1-C2-C3 67°; N1-C2-C3-C4 7°; C3-C4-C5-C6 180°; C5-C6-C7-C8 180°; C7-C8-O9-H20 -180° | 6.0
5: H10-N1-C2-C3 176°; N1-C2-C3-C4 122°; C3-C4-C5-C6 180°; C5-C6-C7-C8 -180°; C7-C8-O9-H20 1° | 6.9

## NC/C=C/C=C\C=C/O

1: H10-N1-C2-C3 176°; N1-C2-C3-C4 124°; C3-C4-C5-C6 -180°; C5-C6-C7-C8 180°; C7-C8-O9-H20 0° | 0.0
2: H10-N1-C2-C3 -64°; N1-C2-C3-C4 -116°; C3-C4-C5-C6 -180°; C5-C6-C7-C8 -180°; C7-C8-O9-H20 0° | 0.3
3: H10-N1-C2-C3 67°; N1-C2-C3-C4 -124°; C3-C4-C5-C6 174°; C5-C6-C7-C8 -50°; C7-C8-O9-H20 0° | 0.4
4: H10-N1-C2-C3 -68°; N1-C2-C3-C4 -7°; C3-C4-C5-C6 -180°; C5-C6-C7-C8 179°; C7-C8-O9-H20 0° | 0.7
5: H10-N1-C2-C3 -53°; N1-C2-C3-C4 116°; C3-C4-C5-C6 -180°; C5-C6-C7-C8 -180°; C7-C8-O9-H20 180° | 2.1